## Calculated heats of reaction (gas phase, 298.15 K, ±0.5 kcal/mol)

reaction,type,reaction enthalpy (kcal/mol),ΔG (kcal/mol)
CC(=O)NCC(O)C#N = CC(=O)NC=CC#N + O,loss of water,2.8,-9.0
CC(=O)NCC(O)C#N = CC(=O)NCC(=O)C#N + [H][H],loss of hydrogen from the alcohol,23.6,13.6
NC(O)C=CC=O + O = NC(O)C=CC(O)O,hydration of the carbonyl group,-3.4,7.9
NC(O)C=CC=O + O = NC(O)CC(O)C=O,addition of water to the C=C bond,-10.7,1.1
CNC1CC(O)C1 = CNC1CC(=O)C1 + [H][H],loss of hydrogen from the alcohol,13.7,3.9
CNC1CC(O)C1 + [H][H] = CNCCC(C)O,opening of the four-membered ring with hydrogen,-35.0,-27.8
C#CCCC(O)C#N = C#CCC=CC#N + O,loss of water,6.7,-5.0
C#CCCC(O)C#N + ClCl = C#CC(Cl)CC(O)C#N + Cl,chlorination of a saturated carbon,-25.9,-26.0